Proton affinities (computed, gas phase, 298.15 K, from a machine-learned potential, ±0.6 kcal/mol)

CC(=O)NC(N)C(=O)OCO

{"ion_formed": "CC(=O)NC([NH3+])C(=O)OCO", "atom": "N", "proton_affinity_kcal_per_mol": 220.2}
{"ion_formed": "CC(=[OH+])NC(N)C(=O)OCO", "atom": "O", "proton_affinity_kcal_per_mol": 216.7}

CC(=O)NC(N)C(=O)OCOC(C)=O

{"ion_formed": "CC(=O)NC([NH3+])C(=O)OCOC(C)=O", "atom": "N", "proton_affinity_kcal_per_mol": 222.6}
{"ion_formed": "CC(=O)OCOC(=O)C(N)NC(C)=[OH+]", "atom": "O", "proton_affinity_kcal_per_mol": 216.4}
{"ion_formed": "CC(=O)NC(N)C(=O)OCOC(C)=[OH+]", "atom": "O", "proton_affinity_kcal_per_mol": 210.8}

CC(=O)NC(N)C(=O)OCS

{"ion_formed": "CC(=O)NC([NH3+])C(=O)OCS", "atom": "N", "proton_affinity_kcal_per_mol": 220.4}
{"ion_formed": "CC(=[OH+])NC(N)C(=O)OCS", "atom": "O", "proton_affinity_kcal_per_mol": 218.7}
{"ion_formed": "CC(=O)NC(N)C(=[OH+])OCS", "atom": "O", "proton_affinity_kcal_per_mol": 210.9}

CC(=O)NC(N)C(=O)OC[N+](=O)[O-]

{"ion_formed": "CC(=O)NC([NH3+])C(=O)OC[N+](=O)[O-]", "atom": "N", "proton_affinity_kcal_per_mol": 218.2}
{"ion_formed": "CC(=[OH+])NC(N)C(=O)OC[N+](=O)[O-]", "atom": "O", "proton_affinity_kcal_per_mol": 216.2}

CC(=O)NCOC(=O)C(C)N

{"ion_formed": "CC(=O)NCOC(=O)C(C)[NH3+]", "atom": "N", "proton_affinity_kcal_per_mol": 227.1}
{"ion_formed": "CC(=[OH+])NCOC(=O)C(C)N", "atom": "O", "proton_affinity_kcal_per_mol": 216.2}
{"ion_formed": "CC(=O)NCOC(=[OH+])C(C)N", "atom": "O", "proton_affinity_kcal_per_mol": 214.6}

CC(=O)NCOC(=O)C(N)C(=O)O

{"ion_formed": "CC(=O)NCOC(=O)C([NH3+])C(=O)O", "atom": "N", "proton_affinity_kcal_per_mol": 223.1}
{"ion_formed": "CC(=O)NCOC(=O)C(N)C(O)=[OH+]", "atom": "O", "proton_affinity_kcal_per_mol": 215.9}
{"ion_formed": "CC(=[OH+])NCOC(=O)C(N)C(=O)O", "atom": "O", "proton_affinity_kcal_per_mol": 213.7}

CC(=O)NCOC(=O)C(N)C(C)=O

{"ion_formed": "CC(=O)NCOC(=O)C([NH3+])C(C)=O", "atom": "N", "proton_affinity_kcal_per_mol": 226.2}
{"ion_formed": "CC(=O)C(N)C(=O)OCNC(C)=[OH+]", "atom": "O", "proton_affinity_kcal_per_mol": 216.9}

CC(=O)NCOC(=O)C(N)C(F)(F)F

{"ion_formed": "CC(=O)NCOC(=O)C([NH3+])C(F)(F)F", "atom": "N", "proton_affinity_kcal_per_mol": 215.8}
{"ion_formed": "CC(=[OH+])NCOC(=O)C(N)C(F)(F)F", "atom": "O", "proton_affinity_kcal_per_mol": 211.3}